## Calculated electron affinities of radicals (isolated molecules, 298.15 K, ±2 kJ/mol)

radical: anion | electron affinity (kJ/mol)
[CH2]C(=O)ON1CCC(F)C1: [CH2-]C(=O)ON1CCC(F)C1 | 194
[C]#CCNC(=O)c1cccc(S)c1: [C-]#CCNC(=O)c1cccc(S)c1 | 335
C#CC[N]C(=O)c1cccc(S)c1: C#CC[N-]C(=O)c1cccc(S)c1 | 320
C#CCNC(=O)c1cccc([S])c1: C#CCNC(=O)c1cccc([S-])c1 | 258